**Geometry of SC/N=C\Br, C2H4BrNS (computed, isolated molecules, Å, at the energy minimum)**

Rotational constants (GHz): 5.090, 1.238, 1.063

9
C2H4BrNS
S 0.936 -1.642 -0.830
C -0.566 -0.821 -0.246
N -0.621 0.569 -0.649
C -0.126 1.472 0.053
Br 0.797 1.230 1.740
H 1.758 -1.050 0.044
H -0.643 -0.927 0.835
H -1.386 -1.348 -0.724
H -0.149 2.516 -0.223